## Bond lengths and angles, computed (isolated molecules, atoms numbered as in the SMILES, hydrogens last)

### c1ccc(CCC[C@@H]2C[C@@H]3CSN[C@H]23)c(CCCc2cocn2)c1

{"bond": "C1:C2", "length_angstrom": 1.390}
{"bond": "C2:C3", "length_angstrom": 1.388}
{"bond": "C3:C4", "length_angstrom": 1.397}
{"bond": "C4-C5", "length_angstrom": 1.506}
{"bond": "C5-C6", "length_angstrom": 1.530}
{"bond": "C6-C7", "length_angstrom": 1.521}
{"bond": "C7-C8", "length_angstrom": 1.513}
{"bond": "C8-C9", "length_angstrom": 1.547}
{"bond": "C9-C10", "length_angstrom": 1.547}
{"bond": "C10-C11", "length_angstrom": 1.519}
{"bond": "C11-S12", "length_angstrom": 1.817}
{"bond": "S12-N13", "length_angstrom": 1.718}
{"bond": "N13-C14", "length_angstrom": 1.464}
{"bond": "C4:C15", "length_angstrom": 1.404}
{"bond": "C15-C16", "length_angstrom": 1.511}
{"bond": "C16-C17", "length_angstrom": 1.533}
{"bond": "C17-C18", "length_angstrom": 1.528}
{"bond": "C18-C19", "length_angstrom": 1.489}
{"bond": "C19:C20", "length_angstrom": 1.351}
{"bond": "C20:O21", "length_angstrom": 1.370}
{"bond": "O21:C22", "length_angstrom": 1.348}
{"bond": "C22:N23", "length_angstrom": 1.288}
{"bond": "C15:C24", "length_angstrom": 1.398}
{"bond": "C24:C1", "length_angstrom": 1.389}
{"bond": "C14-C8", "length_angstrom": 1.554}
{"bond": "N23:C19", "length_angstrom": 1.398}
{"bond": "C14-C10", "length_angstrom": 1.567}

{"angle": "C2-C1-C24", "value_degrees": 119.4}
{"angle": "C1-C2-C3", "value_degrees": 119.3}
{"angle": "C2-C3-C4", "value_degrees": 121.7}
{"angle": "C3-C4-C5", "value_degrees": 118.0}
{"angle": "C3-C4-C15", "value_degrees": 119.0}
{"angle": "C5-C4-C15", "value_degrees": 123.0}
{"angle": "C4-C5-C6", "value_degrees": 112.4}
{"angle": "C5-C6-C7", "value_degrees": 112.3}
{"angle": "C6-C7-C8", "value_degrees": 112.5}
{"angle": "C7-C8-C9", "value_degrees": 118.4}
{"angle": "C7-C8-C14", "value_degrees": 118.1}
{"angle": "C9-C8-C14", "value_degrees": 89.9}
{"angle": "C8-C9-C10", "value_degrees": 90.3}
{"angle": "C9-C10-C11", "value_degrees": 116.0}

### c1ccc(CCC[C@@H]2C[C@H]3CSN[C@@H]23)c(CCCc2cocn2)c1

{"bond": "C1:C2", "length_angstrom": 1.389}
{"bond": "C2:C3", "length_angstrom": 1.388}
{"bond": "C3:C4", "length_angstrom": 1.399}
{"bond": "C4-C5", "length_angstrom": 1.509}
{"bond": "C5-C6", "length_angstrom": 1.535}
{"bond": "C6-C7", "length_angstrom": 1.534}
{"bond": "C7-C8", "length_angstrom": 1.517}
{"bond": "C8-C9", "length_angstrom": 1.548}
{"bond": "C9-C10", "length_angstrom": 1.546}
{"bond": "C10-C11", "length_angstrom": 1.522}
{"bond": "C11-S12", "length_angstrom": 1.821}
{"bond": "S12-N13", "length_angstrom": 1.717}
{"bond": "N13-C14", "length_angstrom": 1.461}
{"bond": "C4:C15", "length_angstrom": 1.408}
{"bond": "C15-C16", "length_angstrom": 1.510}
{"bond": "C16-C17", "length_angstrom": 1.535}
{"bond": "C17-C18", "length_angstrom": 1.528}
{"bond": "C18-C19", "length_angstrom": 1.490}
{"bond": "C19:C20", "length_angstrom": 1.351}
{"bond": "C20:O21", "length_angstrom": 1.370}
{"bond": "O21:C22", "length_angstrom": 1.348}
{"bond": "C22:N23", "length_angstrom": 1.288}
{"bond": "C15:C24", "length_angstrom": 1.399}
{"bond": "C24:C1", "length_angstrom": 1.389}
{"bond": "C14-C8", "length_angstrom": 1.547}
{"bond": "N23:C19", "length_angstrom": 1.397}
{"bond": "C14-C10", "length_angstrom": 1.570}

{"angle": "C2-C1-C24", "value_degrees": 119.3}
{"angle": "C1-C2-C3", "value_degrees": 119.2}
{"angle": "C2-C3-C4", "value_degrees": 122.1}
{"angle": "C3-C4-C5", "value_degrees": 118.5}
{"angle": "C3-C4-C15", "value_degrees": 118.7}
{"angle": "C5-C4-C15", "value_degrees": 122.9}
{"angle": "C4-C5-C6", "value_degrees": 112.9}
{"angle": "C5-C6-C7", "value_degrees": 113.7}
{"angle": "C6-C7-C8", "value_degrees": 112.5}
{"angle": "C7-C8-C9", "value_degrees": 115.8}
{"angle": "C7-C8-C14", "value_degrees": 113.6}
{"angle": "C9-C8-C14", "value_degrees": 90.2}
{"angle": "C8-C9-C10", "value_degrees": 90.6}
{"angle": "C9-C10-C11", "value_degrees": 115.7}

### CC(C)(COC(F)(F)F)[C@@H]1CCC[C@@H]2CCCC[C@@H]21

{"bond": "C1-C2", "length_angstrom": 1.532}
{"bond": "C2-C3", "length_angstrom": 1.533}
{"bond": "C2-C4", "length_angstrom": 1.521}
{"bond": "C4-O5", "length_angstrom": 1.444}
{"bond": "O5-C6", "length_angstrom": 1.332}
{"bond": "C6-F7", "length_angstrom": 1.322}
{"bond": "C6-F8", "length_angstrom": 1.342}
{"bond": "C6-F9", "length_angstrom": 1.340}
{"bond": "C2-C10", "length_angstrom": 1.555}
{"bond": "C10-C11", "length_angstrom": 1.531}
{"bond": "C11-C12", "length_angstrom": 1.525}
{"bond": "C12-C13", "length_angstrom": 1.523}
{"bond": "C13-C14", "length_angstrom": 1.528}
{"bond": "C14-C15", "length_angstrom": 1.529}
{"bond": "C15-C16", "length_angstrom": 1.525}
{"bond": "C16-C17", "length_angstrom": 1.523}
{"bond": "C17-C18", "length_angstrom": 1.528}
{"bond": "C18-C19", "length_angstrom": 1.532}
{"bond": "C19-C10", "length_angstrom": 1.544}
{"bond": "C19-C14", "length_angstrom": 1.542}

{"angle": "C1-C2-C3", "value_degrees": 107.8}
{"angle": "C1-C2-C4", "value_degrees": 106.7}
{"angle": "C1-C2-C10", "value_degrees": 113.9}
{"angle": "C3-C2-C4", "value_degrees": 108.0}
{"angle": "C3-C2-C10", "value_degrees": 108.9}
{"angle": "C4-C2-C10", "value_degrees": 111.3}
{"angle": "C2-C4-O5", "value_degrees": 108.5}
{"angle": "C4-O5-C6", "value_degrees": 115.2}
{"angle": "O5-C6-F7", "value_degrees": 108.6}
{"angle": "O5-C6-F8", "value_degrees": 112.7}
{"angle": "O5-C6-F9", "value_degrees": 112.9}
{"angle": "F7-C6-F8", "value_degrees": 108.0}
{"angle": "F7-C6-F9", "value_degrees": 108.2}
{"angle": "F8-C6-F9", "value_degrees": 106.3}

### CC(C)(COC(F)(F)F)[C@@H]1CCC[C@@H]2CCCC[C@H]21

{"bond": "C1-C2", "length_angstrom": 1.535}
{"bond": "C2-C3", "length_angstrom": 1.531}
{"bond": "C2-C4", "length_angstrom": 1.527}
{"bond": "C4-O5", "length_angstrom": 1.443}
{"bond": "O5-C6", "length_angstrom": 1.333}
{"bond": "C6-F7", "length_angstrom": 1.341}
{"bond": "C6-F8", "length_angstrom": 1.322}
{"bond": "C6-F9", "length_angstrom": 1.340}
{"bond": "C2-C10", "length_angstrom": 1.565}
{"bond": "C10-C11", "length_angstrom": 1.537}
{"bond": "C11-C12", "length_angstrom": 1.521}
{"bond": "C12-C13", "length_angstrom": 1.514}
{"bond": "C13-C14", "length_angstrom": 1.521}
{"bond": "C14-C15", "length_angstrom": 1.527}
{"bond": "C15-C16", "length_angstrom": 1.519}
{"bond": "C16-C17", "length_angstrom": 1.519}
{"bond": "C17-C18", "length_angstrom": 1.525}
{"bond": "C18-C19", "length_angstrom": 1.533}
{"bond": "C19-C10", "length_angstrom": 1.553}
{"bond": "C19-C14", "length_angstrom": 1.543}

{"angle": "C1-C2-C3", "value_degrees": 110.6}
{"angle": "C1-C2-C4", "value_degrees": 105.5}
{"angle": "C1-C2-C10", "value_degrees": 112.2}
{"angle": "C3-C2-C4", "value_degrees": 104.7}
{"angle": "C3-C2-C10", "value_degrees": 112.1}
{"angle": "C4-C2-C10", "value_degrees": 111.4}
{"angle": "C2-C4-O5", "value_degrees": 108.8}
{"angle": "C4-O5-C6", "value_degrees": 115.2}
{"angle": "O5-C6-F7", "value_degrees": 112.7}
{"angle": "O5-C6-F8", "value_degrees": 108.6}
{"angle": "O5-C6-F9", "value_degrees": 112.9}
{"angle": "F7-C6-F8", "value_degrees": 108.0}
{"angle": "F7-C6-F9", "value_degrees": 106.3}
{"angle": "F8-C6-F9", "value_degrees": 108.2}

### CC(C)(COC(F)(F)F)[C@@H]1CCC[C@H]2CCCC[C@@H]21

{"bond": "C1-C2", "length_angstrom": 1.531}
{"bond": "C2-C3", "length_angstrom": 1.532}
{"bond": "C2-C4", "length_angstrom": 1.529}
{"bond": "C4-O5", "length_angstrom": 1.442}
{"bond": "O5-C6", "length_angstrom": 1.333}
{"bond": "C6-F7", "length_angstrom": 1.341}
{"bond": "C6-F8", "length_angstrom": 1.322}
{"bond": "C6-F9", "length_angstrom": 1.340}
{"bond": "C2-C10", "length_angstrom": 1.547}
{"bond": "C10-C11", "length_angstrom": 1.531}
{"bond": "C11-C12", "length_angstrom": 1.537}
{"bond": "C12-C13", "length_angstrom": 1.539}
{"bond": "C13-C14", "length_angstrom": 1.519}
{"bond": "C14-C15", "length_angstrom": 1.522}
{"bond": "C15-C16", "length_angstrom": 1.526}
{"bond": "C16-C17", "length_angstrom": 1.525}
{"bond": "C17-C18", "length_angstrom": 1.531}
{"bond": "C18-C19", "length_angstrom": 1.532}
{"bond": "C19-C10", "length_angstrom": 1.557}
{"bond": "C19-C14", "length_angstrom": 1.544}

{"angle": "C1-C2-C3", "value_degrees": 111.0}
{"angle": "C1-C2-C4", "value_degrees": 107.1}
{"angle": "C1-C2-C10", "value_degrees": 110.7}
{"angle": "C3-C2-C4", "value_degrees": 104.3}
{"angle": "C3-C2-C10", "value_degrees": 113.8}
{"angle": "C4-C2-C10", "value_degrees": 109.5}
{"angle": "C2-C4-O5", "value_degrees": 109.5}
{"angle": "C4-O5-C6", "value_degrees": 115.2}
{"angle": "O5-C6-F7", "value_degrees": 112.7}
{"angle": "O5-C6-F8", "value_degrees": 108.5}
{"angle": "O5-C6-F9", "value_degrees": 112.8}
{"angle": "F7-C6-F8", "value_degrees": 108.0}
{"angle": "F7-C6-F9", "value_degrees": 106.3}
{"angle": "F8-C6-F9", "value_degrees": 108.2}

### C=C(C)C(=C=O)Cc1ccc(N)cc1

{"bond": "C1=C2", "length_angstrom": 1.341}
{"bond": "C2-C3", "length_angstrom": 1.502}
{"bond": "C2-C4", "length_angstrom": 1.464}
{"bond": "C4=C5", "length_angstrom": 1.325}
{"bond": "C5=O6", "length_angstrom": 1.162}
{"bond": "C4-C7", "length_angstrom": 1.514}
{"bond": "C7-C8", "length_angstrom": 1.504}
{"bond": "C8:C9", "length_angstrom": 1.393}
{"bond": "C9:C10", "length_angstrom": 1.388}
{"bond": "C10:C11", "length_angstrom": 1.396}
{"bond": "C11-N12", "length_angstrom": 1.396}
{"bond": "C11:C13", "length_angstrom": 1.396}
{"bond": "C13:C14", "length_angstrom": 1.388}
{"bond": "C14:C8", "length_angstrom": 1.394}

{"angle": "C1-C2-C3", "value_degrees": 121.6}
{"angle": "C1-C2-C4", "value_degrees": 121.2}
{"angle": "C3-C2-C4", "value_degrees": 117.2}
{"angle": "C2-C4-C5", "value_degrees": 119.2}
{"angle": "C2-C4-C7", "value_degrees": 122.2}
{"angle": "C5-C4-C7", "value_degrees": 118.6}
{"angle": "C4-C5-O6", "value_degrees": 179.3}
{"angle": "C4-C7-C8", "value_degrees": 113.1}
{"angle": "C7-C8-C9", "value_degrees": 121.1}
{"angle": "C7-C8-C14", "value_degrees": 120.9}
{"angle": "C9-C8-C14", "value_degrees": 117.9}
{"angle": "C8-C9-C10", "value_degrees": 121.3}
{"angle": "C9-C10-C11", "value_degrees": 120.4}
{"angle": "C10-C11-N12", "value_degrees": 120.7}